**Tautomers, computed (isolated molecules, 298.15 K, from a machine-learned potential, ±0.4 kcal/mol)**

tautomer A: tautomer B, ΔH (A to B) (kcal/mol), ΔG (A to B) (kcal/mol)
- CCCNC(O)=C(N)S: CCCNC(=O)C(N)S, -18.7, -19.2
- CCCN=C(O)C(N)S: CCCNC(=O)C(N)S, -16.0, -16.1
- CCCNC(O)C(N)=S: CCCNC(=O)C(N)S, -8.3, -8.8
- CCCNC(O)C(=N)S: CCCNC(=O)C(N)S, -17.5, -18.3
- CCCNC(O)C=N: CCCNC(=O)CN, -23.9, -24.2
- CCCN=C(O)CN: CCCNC(=O)CN, -13.6, -13.9
- CCCNC(O)=CN: CCCNC(=O)CN, -26.5, -26.5
- CCN=C(O)C(C)N: CCNC(=O)C(C)N, -13.7, -14.1
- C=C(N)C(O)NCC: CCNC(=O)C(C)N, -26.0, -26.3
- CCNC(O)=C(C)N: CCNC(=O)C(C)N, -26.0, -25.6
- CCNC(O)C(C)=N: CCNC(=O)C(C)N, -20.5, -20.4
- CCNC(O)=C(N)C#N: CCNC(=O)C(N)C#N, -10.7, -11.1
- CCNC(O)C(=N)C#N: CCNC(=O)C(N)C#N, -22.8, -22.8
- CCN=C(O)C(N)C#N: CCNC(=O)C(N)C#N, -14.3, -14.7